**Proton affinities, calculated (isolated molecules, 298.15 K, machine-learned potential, ±2 kJ/mol)**

**NCc1cc(-c2ccccc2)ccn1**

ion formed,atom,proton affinity (kJ/mol)
NCc1cc(-c2ccccc2)cc[nH+]1,N,998
[NH3+]Cc1cc(-c2ccccc2)ccn1,N,964

**ClN1CCCC1**

ion formed,atom,proton affinity (kJ/mol)
Cl[NH+]1CCCC1,N,888